Distorted molecules: calculated positions (Å) and forces (eV/Å, ±0.009); atoms in the order of the SMILES, hydrogens last

# O=C[C@H](/C=C/O)[C@@H]1CO1

Energy above the relaxed shape: 6.659 eV

atom,x (Å),y (Å),z (Å),Fx (eV/Å),Fy (eV/Å),Fz (eV/Å)
O1,-1.327,-2.785,-1.035,1.838,4.584,1.031
C2,-0.575,-1.977,-0.412,0.571,-9.756,2.789
C3,0.166,-0.787,-0.409,-2.457,6.884,-0.301
C4,0.329,-0.017,0.876,-18.467,-2.754,-4.208
C5,1.278,0.081,1.512,19.927,3.517,8.454
O6,1.729,0.796,2.681,-7.439,-1.353,1.451
C7,-0.540,0.201,-1.281,-4.547,-0.990,-6.673
C8,-0.582,1.656,-1.442,-1.480,-0.366,0.690
O9,-1.810,0.901,-0.850,3.465,0.538,-0.026
H10,0.076,-2.579,0.494,-1.849,0.832,-1.345
H11,1.164,-0.845,-0.631,2.372,-1.233,-1.542
H12,-0.733,0.205,1.600,2.597,-0.294,-2.544
H13,2.355,-0.047,1.130,-1.624,-0.829,-0.360
H14,0.686,0.801,3.214,4.601,0.556,-1.592
H15,-1.009,-0.367,-2.333,1.978,1.304,2.803
H16,0.036,2.077,-0.664,-0.308,0.923,0.105
H17,-0.869,2.303,-2.343,0.822,-1.562,1.269

# C[S@](=O)[C@H]1C(=O)OC[C@@H]1c1ccncc1

Energy above the relaxed shape: 6.795 eV

atom,x (Å),y (Å),z (Å),Fx (eV/Å),Fy (eV/Å),Fz (eV/Å)
C1,-3.551,-1.030,-0.762,-3.560,-3.071,-0.881
S2,-2.612,0.357,-1.032,4.732,-1.857,-5.123
O3,-2.157,0.209,-2.661,-1.774,1.029,4.299
C4,-0.980,-0.497,-0.324,-1.233,8.323,0.694
C5,-0.519,-1.736,-0.848,5.860,16.379,-4.228
O6,-1.003,-2.597,-0.508,-10.129,-21.128,6.731
O7,0.452,-1.624,-1.631,5.489,2.572,-3.136
C8,0.875,-0.109,-1.747,-6.045,-1.866,-3.636
C9,0.114,0.611,-0.707,1.905,-4.269,4.973
C10,1.038,0.766,0.599,0.459,-0.169,-0.106
C11,1.919,-0.300,0.977,1.785,0.002,1.769
C12,2.789,-0.084,2.166,-5.192,4.213,-4.281
N13,2.718,1.183,2.784,10.955,-14.056,4.120
C14,1.970,1.987,2.473,-8.357,11.837,-1.519
C15,1.090,1.908,1.417,-2.164,-0.444,-2.556
H16,-3.158,-2.041,-1.196,-0.463,2.232,0.330
H17,-3.700,-1.263,0.301,0.068,0.509,-0.048
H18,-4.608,-0.790,-1.216,1.908,-0.665,0.796
H19,-1.260,-0.425,0.720,0.512,-0.670,0.303
H20,0.388,0.134,-2.773,1.149,-0.253,1.642
H21,1.859,0.041,-1.741,3.986,-0.211,0.076
H22,-0.174,1.538,-0.948,-1.538,3.194,-1.239
H23,2.009,-1.247,0.352,-0.173,1.263,1.088
H24,3.389,-0.824,2.469,2.370,-2.193,1.438
H25,2.018,2.911,3.174,-0.660,-0.780,-1.589
H26,0.417,2.726,1.187,0.108,0.078,0.084

# CC#CC(=O)/C=C/[C@H](O)CF

Energy above the relaxed shape: 0.439 eV

atom,x (Å),y (Å),z (Å),Fx (eV/Å),Fy (eV/Å),Fz (eV/Å)
C1,3.391,-2.240,0.435,-1.658,1.580,1.232
C2,2.724,-1.006,-0.026,0.401,-0.616,0.235
C3,2.232,0.016,-0.432,-1.017,0.763,-0.058
C4,1.575,1.266,-0.887,1.275,-0.483,0.008
O5,2.248,2.038,-1.543,-0.341,0.292,-0.079
C6,0.165,1.538,-0.540,2.461,-2.188,0.028
C7,-0.516,0.622,0.104,-2.932,-0.474,1.412
C8,-2.021,0.824,0.421,2.130,0.589,0.902
O9,-2.259,0.408,1.750,0.036,-0.115,0.102
C10,-2.823,0.075,-0.523,-0.944,-1.729,-1.958
F11,-4.163,0.201,-0.216,-0.578,0.243,0.352
H12,2.907,-2.605,1.352,0.336,0.269,-0.114
H13,3.248,-2.984,-0.268,-0.054,-1.510,-1.573
H14,4.416,-2.049,0.588,1.182,0.042,0.272
H15,-0.192,2.411,-0.930,-1.124,2.172,-0.708
H16,-0.143,-0.314,0.502,0.446,0.143,-0.248
H17,-2.223,1.881,0.320,-0.238,0.426,-0.046
H18,-3.212,0.416,1.896,0.156,0.004,-0.089
H19,-2.711,0.438,-1.547,0.199,0.101,0.087
H20,-2.635,-1.014,-0.536,0.266,0.491,0.243